Geometry and vibrations of O=C(O)Nc1nnc(O)c(F)n1, C4H3FN4O3 (calculated, gas phase, Å, at the energy minimum)

Vibrational wavenumbers, cm⁻¹: 60, 87, 144, 172, 244, 296, 330, 394, 396, 445, 512, 543, 576, 593, 642, 686, 725, 769, 790, 795, 832, 870, 959, 1065, 1184, 1204, 1286, 1306, 1352, 1427, 1497, 1534, 1563, 1611, 1675, 1859, 3368, 3640, 3773
Zero-point energy: 58.9 kcal/mol
Entropy at 298.15 K (vibrations below 60 cm^-1 counted as 60): 406.7 J/(mol K)
Rotational constants (GHz): 2.579, 0.524, 0.435

15
O=C(O)Nc1nnc(O)c(F)n1
H 2.725 -2.619 -0.693
N 1.183 -0.930 -0.906
N -0.123 -0.333 1.442
C 1.456 -1.578 0.190
H -0.579 1.208 -1.880
C 0.772 -1.253 1.391
N 0.251 0.038 -0.878
F 1.064 -1.914 2.485
N -1.311 1.276 0.308
C -1.798 2.099 -0.724
H -1.744 1.437 1.202
C -0.357 0.297 0.262
O -2.652 2.904 -0.485
O 2.374 -2.547 0.203
O -1.260 1.916 -1.918